**Reaction energies, calculated (isolated molecules, 298.15 K, ±0.8 kcal/mol)**

reaction: type | ΔH (kcal/mol)
C=CC(CC(C=C)S(C)(=O)=O)C(=C)C + ClCl (chlorine) → C=CC(C(=C)C)C(Cl)C(C=C)S(C)(=O)=O + Cl (hydrogen chloride): chlorination of a saturated carbon | -25.3
C=CC(CC(C=C)S(C)(=O)=O)C(=C)C + C (methane) → C=CC (propene) + C=CC(CCC(=C)C)S(C)(=O)=O: exchange of groups with methane | 3.2
C=CC(CC(C=C)S(C)(=O)=O)C(=C)C + Br (hydrogen bromide) → C=CC(CC(CCBr)C(=C)C)S(C)(=O)=O: addition of hydrogen bromide to the C=C bond | -16.1
C=CC(CC(C=C)S(C)(=O)=O)C(=C)C + BrBr (bromine) → C=CC(CC(C=C)S(C)(=O)=O)C(C)(Br)CBr: addition of bromine to the C=C bond | -23.0
C=CC(CC(C=C)S(C)(=O)=O)C(=C)C + Cl (hydrogen chloride) → C=CC(CC(C(C)Cl)S(C)(=O)=O)C(=C)C: addition of hydrogen chloride to the C=C bond | -13.0
C=CC(CC(C=C)S(C)(=O)=O)C(=C)C + Cl (hydrogen chloride) → C=CC(CC(CCCl)C(=C)C)S(C)(=O)=O: addition of hydrogen chloride to the C=C bond | -14.3
C=CC(CC(C=C)S(C)(=O)=O)C(=C)C + C=CC=C (1,3-butadiene) → C=CC(CC(C1CC=CCC1)S(C)(=O)=O)C(=C)C: Diels-Alder reaction with 1,3-butadiene | -36.0
C=CC(CC(C=C)S(C)(=O)=O)C(=C)C + O (water) → C=CC(CC(C=C)S(C)(=O)=O)C(C)(C)O: addition of water to the C=C bond | -11.4
O=C(CC1CC1)Nc1cccc(Cl)c1 + ClCl (chlorine) → O=C(CC1(Cl)CC1)Nc1cccc(Cl)c1 + Cl (hydrogen chloride): chlorination of a saturated carbon | -29.2
O=C(CC1CC1)Nc1cccc(Cl)c1 + [H][H] (hydrogen) → CCCCC(=O)Nc1cccc(Cl)c1: opening of the three-membered ring with hydrogen | -35.3
O=C(CC1CC1)Nc1cccc(Cl)c1 + ClCl (chlorine) → O=C(Nc1cccc(Cl)c1)C(Cl)C1CC1 + Cl (hydrogen chloride): chlorination of a saturated carbon | -28.9
O=C(CC1CC1)Nc1cccc(Cl)c1 + O[N+](=O)[O-] (nitric acid) → O=C(CC1CC1)Nc1cc(Cl)cc([N+](=O)[O-])c1 + O (water): nitration of the aromatic ring with nitric acid | -27.8
O=C(CC1CC1)Nc1cccc(Cl)c1 + ClCl (chlorine) → O=C(CC1CC1)Nc1ccc(Cl)c(Cl)c1 + Cl (hydrogen chloride): chlorination of the aromatic ring | -27.0
O=C(CC1CC1)Nc1cccc(Cl)c1 + C (methane) → CCC1CC1 (ethylcyclopropane) + O=CNc1cccc(Cl)c1: exchange of groups with methane | 9.7
O=C(CC1CC1)Nc1cccc(Cl)c1 + C (methane) → CC(=O)Nc1cccc(Cl)c1 + CC1CC1 (methylcyclopropane): exchange of groups with methane | 3.8
O=C(CC1CC1)Nc1cccc(Cl)c1 + O[N+](=O)[O-] (nitric acid) → O=C(CC1CC1)Nc1cc(Cl)ccc1[N+](=O)[O-] + O (water): nitration of the aromatic ring with nitric acid | -30.0